# Electron affinities of radicals, calculated (gas phase, 298.15 K, ±0.02 eV)

radical,anion,electron affinity (eV)
C[N]C1CNCSC1,C[N-]C1CNCSC1,1.145
[O]c1ccc(F)nc1,[O-]c1ccc(F)nc1,2.633
[O]N=Cc1ncco1,[O-]N=Cc1ncco1,2.167
C=C([CH]C(C)=O)C1CO1,C=C([CH-]C(C)=O)C1CO1,2.181
[CH2]C(=O)CC(=C)C1CO1,C=C(CC([CH2-])=O)C1CO1,2.141
C1CC(C2CC[N]2)C1,C1CC(C2CC[N-]2)C1,0.757